Computed proton affinities of O=COB(O)c1nc(Cl)ns1 (isolated molecules, 298.15 K, ±0.5 kcal/mol)

ion formed,atom,proton affinity (kcal/mol)
O=COB(O)c1[nH+]c(Cl)ns1,N,209.0
O=COB(O)c1nc(Cl)[nH+]s1,N,201.5
OB(OC=[OH+])c1nc(Cl)ns1,O,184.8
O=C[OH+]B(O)c1nc(Cl)ns1,O,171.8